Isomers of C13H28N2O3S3Si (computed, gas phase, 298.15 K, from a machine-learned potential, ±1.3 kJ/mol)

isomer: ΔH relative to the lowest isomer listed (kJ/mol)
- C[C@]1([Si](C)(C)C)SCC[C@H](S(=O)(=O)N[C@@H]2CCNCOC2)S1: 0
- C[C@]1([Si](C)(C)C)SCC[C@@H](S(=O)(=O)N[C@@H]2CCNCOC2)S1: 8
- C[C@]1([Si](C)(C)C)SCC[C@H](S(=O)(=O)N[C@H]2CCNCOC2)S1: 18
- C[C@]1([Si](C)(C)C)SCC[C@@H](S(=O)(=O)N[C@H]2CCNCOC2)S1: 19